# Calculated reaction thermochemistry (gas phase, 298.15 K, ±0.8 kcal/mol)

reaction: heat of reaction (kcal/mol)
O=CC=CC(O)Oc1ccccc1 + O → OC(O)C=CC(O)Oc1ccccc1: -4.2
O=CC=CC(O)Oc1ccccc1 + C=CC=C → O=CC1CC=CCC1C(O)Oc1ccccc1: -39.7
O=CC=CC(O)Oc1ccccc1 + O → O=CCC(O)C(O)Oc1ccccc1: -12.7
O=CC=CC(O)Oc1ccccc1 + BrBr → O=CC(Br)C(Br)C(O)Oc1ccccc1: -25.7
O=CC=CC(O)Oc1ccccc1 + Cl → O=CC(Cl)CC(O)Oc1ccccc1: -13.0
O=CC=CC(O)Oc1ccccc1 + [H][H] → O=CCCC(O)Oc1ccccc1: -31.2
O=CC=CC(O)Oc1ccccc1 + O → O=CC(O)CC(O)Oc1ccccc1: -13.3
O=CC=CC(O)Oc1ccccc1 + Cl → O=CCC(Cl)C(O)Oc1ccccc1: -13.6